Calculated electron affinities of radicals (gas phase, 298.15 K, ±0.4 kcal/mol):

radical: anion | electron affinity (kcal/mol)
O=C(Br)[CH]CCO: O=C(Br)[CH-]CCO | 66.7